**Computed interaction energies (isolated molecules, molecules kept rigid in the shapes that they have in contact, zero with the same shapes far apart, ±0.1 kcal/mol)**

CC[C@@H]([SiH3])Cl and water (O), Cl···H

distance (Å): energy (kcal/mol)
2.07: -1.8
2.27: -3.5
2.47: -3.9
2.67: -3.7
2.87: -3.2
3.17: -2.5
3.47: -1.9
3.97: -1.1
4.47: -0.7
5.47: -0.3
6.47: -0.2
8.47: -0.1

C1=CC1C1CC1 and formaldehyde (C=O), C···C

2.90: -2.1
3.10: -3.1
3.30: -3.4
3.50: -3.2
3.70: -2.9
4.00: -2.4
4.30: -1.8
4.80: -1.2
5.30: -0.7
6.30: -0.2
7.30: -0.1
9.30: 0.0

CC/C=N/O and ammonia (N), H···N

1.46: -2.4
1.66: -7.7
1.86: -8.9
2.06: -8.3
2.26: -7.1
2.56: -5.2
2.86: -3.7
3.36: -2.0
3.86: -1.2
4.86: -0.4
5.86: -0.1
7.86: 0.0

chloroform (ClC(Cl)Cl) and ammonia (N), H···N

1.77: -2.5
1.97: -4.9
2.17: -5.4
2.37: -5.1
2.57: -4.5
2.87: -3.5
3.17: -2.6
3.67: -1.7
4.17: -1.1
5.17: -0.5
6.17: -0.3
8.17: -0.1

N#C/C=C/CO and acetaldehyde (CC=O), H···O

1.52: -3.2
1.72: -7.3
1.92: -8.1
2.12: -7.7
2.32: -6.7
2.62: -5.3
2.92: -4.1
3.42: -2.8
3.92: -1.9
4.92: -1.1
5.92: -0.6
7.92: -0.3

OCCCCBr and acetylene (C#C), O···H

1.75: -1.3
1.95: -3.5
2.15: -4.0
2.35: -3.7
2.55: -3.3
2.85: -2.5
3.15: -1.8
3.65: -1.1
4.15: -0.7
5.15: -0.3
6.15: -0.1
8.15: 0.0